Reaction thermochemistry, calculated (gas phase, 298.15 K, from a machine-learned potential, ±1.7 kJ/mol)

{"reaction": "O=C1CC1C1CCC1 + ClCl ⇌ O=C1CC1C1CC(Cl)C1 + Cl", "type": "chlorination of a saturated carbon", "reaction_enthalpy_kj_per_mol": -132, "gibbs_energy_of_reaction_kj_per_mol": -131, "log10_k": 22.9}
{"reaction": "O=C1CC1Cl + [H][H] ⇌ OC1CC1Cl", "type": "hydrogenation of the C=O bond", "reaction_enthalpy_kj_per_mol": -135, "gibbs_energy_of_reaction_kj_per_mol": -97, "log10_k": 17.0}
{"reaction": "O=C1CC1O ⇌ O=c1cc1 + O", "type": "loss of water", "reaction_enthalpy_kj_per_mol": 40, "gibbs_energy_of_reaction_kj_per_mol": -3, "log10_k": 0.6}